**Conformers of CC(C)(C)CC(=O)CO[C@@H]1C[C@@H](/N=N/c2cnnc(Cl)c2F)S1 (calculated, gas phase, atoms numbered as in the SMILES, hydrogens last, machine-learned potential, ±0.004 eV)**

| conformer | shape | relative energy (eV) |
| --- | --- | --- |
| 1 | C1-C2-C5-C6 55°; C2-C5-C6-O7 75°; C5-C6-C8-O9 170°; C6-C8-O9-C10 72°; C8-O9-C10-C11 -139° | 0.000 |
| 2 | C1-C2-C5-C6 54°; C2-C5-C6-O7 82°; C5-C6-C8-O9 -6°; C6-C8-O9-C10 178°; C8-O9-C10-C11 174° | 0.008 |
| 3 | C1-C2-C5-C6 57°; C2-C5-C6-O7 -88°; C5-C6-C8-O9 11°; C6-C8-O9-C10 -176°; C8-O9-C10-C11 171° | 0.045 |
| 4 | C1-C2-C5-C6 64°; C2-C5-C6-O7 -10°; C5-C6-C8-O9 173°; C6-C8-O9-C10 -180°; C8-O9-C10-C11 172° | 0.070 |
| 5 | C1-C2-C5-C6 -179°; C2-C5-C6-O7 -6°; C5-C6-C8-O9 164°; C6-C8-O9-C10 -92°; C8-O9-C10-C11 144° | 0.097 |